Distorted molecules: computed positions (bohr) and forces (hartree/bohr, ±0.00018); atoms in the order of the SMILES, hydrogens last

# O=[N+]([O-])C/C=C\CF

Energy above the relaxed shape: 0.0141 hartree

14
positions, forces
O 0.997 1.386 -5.551 0.0144 0.0010 -0.0132
N 0.014 1.350 -3.469 0.1463 0.0104 -0.0205
O -2.069 1.200 -3.084 -0.1703 -0.0124 0.0322
C 1.721 1.479 -1.196 0.0096 0.0006 0.0006
C 1.846 -1.052 0.058 -0.0003 0.0002 -0.0002
C 0.129 -1.918 1.689 0.0003 0.0001 -0.0005
C -2.197 -0.574 2.526 0.0006 0.0004 0.0003
F -2.480 -0.905 5.114 -0.0002 0.0001 -0.0002
H 3.543 2.089 -1.901 0.0007 -0.0001 0.0013
H 0.893 2.910 0.019 -0.0004 0.0003 -0.0002
H 3.415 -2.249 -0.470 -0.0001 0.0002 0.0001
H 0.374 -3.788 2.482 -0.0002 -0.0001 0.0000
H -2.143 1.446 2.142 0.0000 -0.0003 0.0003
H -3.862 -1.360 1.607 -0.0005 -0.0003 0.0000

Bond to hydrogen, length, relaxed length, force on H away from its neighbour:
C4–H9 2.047 2.047 0.0001
C4–H10 2.052 2.052 0.0003
C5–H11 2.043 2.043 -0.0002
C6–H12 2.046 2.046 0.0001
C7–H13 2.057 2.057 -0.0004
C7–H14 2.058 2.058 0.0005

# C=C(C)[C@H]1CN1C(=O)OC

Energy above the relaxed shape: 0.1464 hartree

21
positions, forces
C 1.057 4.492 1.701 0.0584 -0.1288 -0.0192
C -0.440 3.399 0.014 -0.0510 0.0756 -0.0043
C -2.467 5.146 -1.032 -0.0522 -0.0185 -0.0396
C -0.582 0.924 -1.071 0.0552 -0.0762 -0.0316
C 1.418 -0.009 -3.180 0.0471 0.1658 0.1831
N 1.649 -0.924 -0.520 -0.0258 0.1832 -0.0610
C 1.318 -3.182 0.025 0.0774 -0.1928 -0.0579
O 2.386 -4.872 -1.449 -0.0529 0.0386 0.0535
O 0.501 -3.685 2.265 -0.0197 0.0876 0.0117
C 0.039 -6.006 3.009 -0.0803 -0.0846 -0.0611
H 2.597 3.006 2.102 -0.0146 0.0349 0.0132
H 0.876 6.133 2.656 -0.0055 0.0523 0.0187
H -2.549 7.169 -0.288 0.0009 -0.0346 -0.0054
H -4.480 4.051 -0.970 0.0413 0.0328 0.0067
H -2.237 5.245 -3.197 0.0011 0.0036 0.0300
H -2.349 -0.170 -1.285 0.0061 0.0174 0.0083
H 1.186 -1.136 -4.483 -0.0365 -0.1195 -0.1276
H 2.849 1.604 -3.552 -0.0238 -0.0331 0.0052
H -1.073 -7.221 1.301 0.0264 0.0314 0.0455
H -1.146 -6.034 4.618 -0.0085 0.0036 0.0168
H 1.661 -6.966 3.232 0.0572 -0.0387 0.0151

Bond to hydrogen, length, relaxed length, force on H away from its neighbour:
C1–H11 2.177 2.041 -0.0317
C1–H12 1.907 2.044 0.0549
C3–H13 2.157 2.056 -0.0343
C3–H14 2.292 2.062 -0.0518
C3–H15 2.179 2.062 -0.0295
C4–H16 2.089 2.051 -0.0151
C5–H17 1.738 2.044 0.1780
C5–H18 2.188 2.041 -0.0408
C10–H19 2.373 2.054 -0.0612
C10–H20 1.998 2.049 0.0185
C10–H21 1.898 2.053 0.0702